A distorted molecule, calculated positions (Å) and forces (eV/Å, ±0.009). Atoms in the order of the SMILES, hydrogens last

CN(/C=C\C1CCC1)CCl

Energy above the relaxed shape: 8.496 eV

{"atoms": ["C", "N", "C", "C", "C", "C", "C", "C", "C", "Cl", "H", "H", "H", "H", "H", "H", "H", "H", "H", "H", "H", "H", "H", "H"],
 "positions": [[1.15, -2.872, -1.174], [0.876, -1.765, -0.419], [0.55, -0.581, -1.411], [-0.166, 0.477, -1.251], [-0.897, 0.705, 0.183], [-0.273, 1.975, 1.039], [-1.798, 2.159, 1.335], [-2.304, 1.574, 0.037], [1.533, -1.165, 0.568], [3.435, -0.76, 0.3], [2.129, -2.777, -1.476], [1.439, -3.796, -0.01], [0.502, -3.227, -1.871], [1.097, -0.699, -2.334], [-0.343, 1.184, -1.778], [-1.064, -0.35, 0.712], [0.08, 2.428, 0.368], [0.263, 1.733, 1.884], [-1.872, 1.763, 2.239], [-1.959, 3.231, 1.453], [-2.323, 2.182, -0.697], [-3.144, 0.846, 0.009], [1.472, -0.343, 1.026], [1.631, -2.12, 1.508]],
 "forces": [[3.594, -3.415, 6.659], [-4.649, 7.33, -2.822], [1.992, -3.172, -0.961], [-0.875, -6.92, 11.176], [0.249, -0.967, -2.217], [-8.374, -9.287, 6.293], [1.726, 5.275, -2.798], [1.623, -7.56, 6.104], [4.134, -11.431, 2.018], [0.085, -0.343, -0.447], [2.253, -0.297, -1.499], [-1.043, 1.821, -3.406], [-2.248, -0.7, -1.41], [0.158, -0.329, -0.229], [-1.491, 8.165, -7.196], [0.349, 2.538, -0.872], [5.309, 7.419, -8.829], [1.625, -0.27, 1.434], [-1.483, -2.426, 3.482], [-0.745, 0.14, 0.181], [0.122, 4.224, -5.028], [0.237, 0.953, 0.25], [-2.539, 6.47, 2.567], [-0.01, 2.781, -2.451]]}